## Calculated enthalpies of isomers (isolated molecules, 298.15 K, from a machine-learned potential, ±0.9 kJ/mol)

### C4H7FO2S

isomer: relative enthalpy (kJ/mol)
C[S@](=O)C/C(O)=C\F: 0.0
C[S@](=O)C/C(O)=C/F: 2.6

### C11H14N2S

c1nncc2c1CC[C@H]1CCC[C@@H]1S2: 0.0
c1nncc2c1CC[C@H]1CCC[C@H]1S2: 8.5

### C10H8ClFO

O=C(/C=C/F)Cc1ccc(Cl)cc1: 0.0
O=C(/C=C\F)Cc1ccc(Cl)cc1: 4.5

### C9H10BrNO

Nc1ccc(/C=C(\O)CBr)cc1: 0.0
Nc1ccc(/C=C(/O)CBr)cc1: 7.9

### C2H8OSi

CO[SiH2]C: 0.0
CCO[SiH3]: 35.3
C[SiH2]CO: 110.9
OCC[SiH3]: 132.7
C[C@H](O)[SiH3]: 143.6
COC[SiH3]: 190.2

### C10H12N2

N/C=C/C=C/c1ccc(N)cc1: 0.0
N/C=C\C=C\c1ccc(N)cc1: 0.9
N/C=C/C=C\c1ccc(N)cc1: 8.1
N/C=C\C=C/c1ccc(N)cc1: 8.6

### CClN3S

Clc1nnsn1: 0.0
Clc1nnns1: 58.6

### C6H11NO2S2

C=C[C@H](N/C=C\S)S(C)(=O)=O: 0.0
C=C[C@H](N/C=C/S)S(C)(=O)=O: 8.2